Calculated geometry of CN[C@@H]1SO[C@@](N)(C#CCO)[C@H]1C#N, C8H11N3O2S (isolated molecules, Å, at the energy minimum):

25
CN[C@@H]1SO[C@@](N)(C#CCO)[C@H]1C#N C8H11N3O2S
O 1.53 -0.93 -0.42
H 0.27 1.77 -2.01
H -0.23 -2.66 -0.28
N 1.00 2.50 1.13
C -0.96 0.54 -3.93
H -1.51 -1.77 0.20
O 0.44 0.79 4.61
N -1.14 0.35 -2.50
H -1.32 -0.63 -2.29
H -1.85 0.20 -4.45
C 0.46 1.68 0.52
C -0.24 0.64 -0.23
H 1.82 -0.77 4.52
C 0.47 -0.86 1.63
H -0.83 1.60 -4.13
H -0.10 -0.01 -4.33
C 0.01 0.75 -1.74
C 0.78 -0.54 4.26
H 0.14 -1.18 4.85
H 0.86 1.38 3.97
C 0.58 -0.79 2.83
C 0.26 -0.77 0.19
N -0.67 -1.75 -0.36
S 1.53 -0.28 -1.99
H -1.31 0.73 -0.05

Rotational constants (GHz): 1.242, 0.352, 0.328